Acidities of CC(=O)Nc1cnc(S)nc1, computed (isolated molecules, 298.15 K, ±0.5 kcal/mol)

ion formed	atom	deprotonation enthalpy (kcal/mol)
CC(=O)[N-]c1cnc(S)nc1	N	336.0
CC(=O)Nc1cnc([S-])nc1	S	338.8
[CH2-]C(=O)Nc1cnc(S)nc1	C	358.3